# Bond strengths (computed, isolated molecules, 298.15 K, ±2 kJ/mol)

## NCCC#CCS

| bond | radicals formed | bond dissociation enthalpy (kJ/mol) |
| --- | --- | --- |
| C-C | [CH2]CN + [C]#CCS | 528.6 |
| C-C | [C]#CCCN + [CH2]S | 487.0 |
| N-H | [NH]CCC#CCS + [H] | 420.9 |
| C-H | N[CH]CC#CCS + [H] | 386.4 |
| C-H | NC[CH]C#CCS + [H] | 375.3 |
| S-H | NCCC#CC[S] + [H] | 366.5 |
| C-N | [NH2] + [CH2]CC#CCS | 366.4 |
| C-H | NCCC#C[CH]S + [H] | 352.6 |
| C-C | [CH2]N + [CH2]C#CCS | 301.1 |
| C-S | [CH2]C#CCCN + [SH] | 258.4 |

## C=COCC(=C)C(F)(F)F

| bond | radicals formed | bond dissociation enthalpy (kJ/mol) |
| --- | --- | --- |
| C-F | C=COCC(=C)[C](F)F + [F] | 491.1 |
| C-H | [CH]=C(COC=C)C(F)(F)F + [H] | 476.7 |
| C-H | [CH]=COCC(=C)C(F)(F)F + [H] | 472.8 |
| C-H | C=[C]OCC(=C)C(F)(F)F + [H] | 462.0 |
| C-C | C=[C]COC=C + F[C](F)F | 450.5 |
| C-C | [CH2]OC=C + C=[C]C(F)(F)F | 423.7 |
| C-O | [CH]=C + C=C(C[O])C(F)(F)F | 421.6 |
| C-H | C=CO[CH]C(=C)C(F)(F)F + [H] | 351.4 |
| C-O | C=C[O] + [CH2]C(=C)C(F)(F)F | 216.3 |